**Computed conformers of CN(c1nnco1)[C@]12CCC[C@](C)(OC(F)(F)F)[C@H]1C[C@@H]2[N+](=O)[O-] (isolated molecules, atoms numbered as in the SMILES, hydrogens last, ±0.004 eV)**

{"conformer": "1", "shape": "C1-N2-C3-N4 164°; C1-N2-C8-C9 128°; C11-C12-O14-C15 86°; C12-O14-C15-F16 -168°; C20-C21-N22-O23 113°", "relative_energy_ev": 0.000}
{"conformer": "2", "shape": "C1-N2-C3-N4 0°; C1-N2-C8-C9 106°; C11-C12-O14-C15 153°; C12-O14-C15-F16 48°; C20-C21-N22-O23 150°", "relative_energy_ev": 0.095}
{"conformer": "3", "shape": "C1-N2-C3-N4 2°; C1-N2-C8-C9 100°; C11-C12-O14-C15 86°; C12-O14-C15-F16 -167°; C20-C21-N22-O23 -32°", "relative_energy_ev": 0.102}
{"conformer": "4", "shape": "C1-N2-C3-N4 30°; C1-N2-C8-C9 -45°; C11-C12-O14-C15 49°; C12-O14-C15-F16 163°; C20-C21-N22-O23 -16°", "relative_energy_ev": 0.163}